# Calculated bond lengths and angles of C#CC[C@@H]1C(=O)NC(=O)[C@H]1C(N)=O (gas phase, atoms numbered as in the SMILES, hydrogens last)

bond: length (Å)
C1#C2: 1.205
C2-C3: 1.462
C3-C4: 1.528
C4-C5: 1.519
C5=O6: 1.201
C5-N7: 1.391
N7-C8: 1.374
C8=O9: 1.210
C8-C10: 1.521
C10-C11: 1.526
C11-N12: 1.348
C11=O13: 1.216
C10-C4: 1.526
C1-H14: 1.062
C3-H15: 1.090
C3-H16: 1.090
C4-H17: 1.091
N7-H18: 1.008
C10-H19: 1.095
N12-H20: 1.008
N12-H21: 1.004

angle: value (degrees)
C1-C2-C3: 176.9
C2-C3-C4: 111.7
C3-C4-C5: 111.8
C3-C4-C10: 115.6
C5-C4-C10: 104.5
C4-C5-O6: 127.8
C4-C5-N7: 107.3
O6-C5-N7: 124.9
C5-N7-C8: 114.4
N7-C8-O9: 125.3
N7-C8-C10: 107.2
O9-C8-C10: 127.5
C8-C10-C11: 115.5
C8-C10-C4: 105.3